Computed geometry and vibrations (gas phase, Å, at the energy minimum):

COC(CF)(Cc1ccccc1)OC, C11H15FO2:

Harmonic vibrations (cm^-1): 26, 56, 79, 97, 114, 148, 164, 185, 207, 255, 279, 287, 351, 365, 386, 411, 433, 478, 584, 607, 629, 639, 710, 750, 807, 836, 858, 864, 928, 949, 987, 1005, 1018, 1021, 1052, 1082, 1086, 1108, 1126, 1164, 1174, 1184, 1187, 1199, 1203, 1225, 1235, 1241, 1278, 1318, 1335, 1355, 1370, 1423, 1469, 1475, 1484, 1490, 1505, 1509, 1512, 1525, 1532, 1537, 1632, 1655, 3028, 3032, 3073, 3088, 3099, 3100, 3125, 3144, 3148, 3149, 3176, 3182, 3192, 3199, 3208
Zero-point energy: 153.1 kcal/mol
Entropy at 298.15 K (vibrations below 60 cm^-1 counted as 60): 491.8 J/(mol K)
Rotational constants (GHz): 1.279, 0.467, 0.382

29
C11H15FO2
C 1.10 -1.20 -0.91
H 1.41 0.22 1.48
H 3.71 1.51 -1.97
C -0.60 -1.33 2.05
H 0.12 -1.66 -0.76
H -4.05 -0.09 0.86
O 2.25 0.94 -0.70
O 0.09 0.75 -1.56
H 3.40 -0.23 -1.98
H -1.67 -2.90 3.03
C -2.99 -1.58 1.98
H 0.87 2.66 -1.79
C -1.94 0.25 0.83
F 2.02 -1.80 -0.07
C 1.01 0.29 -0.60
C 2.94 0.75 -1.93
C -0.68 -0.18 1.25
H -3.89 -2.12 2.27
C -3.08 -0.44 1.19
H 1.41 -1.35 -1.94
H -2.02 1.13 0.21
C -0.08 2.15 -1.61
C 0.58 0.54 0.85
H -0.53 2.55 -0.70
C -1.75 -2.02 2.41
H 2.27 0.88 -2.79
H -0.75 2.34 -2.45
H 0.47 1.62 0.98
H 0.37 -1.67 2.38

C#CC(=O)Cc1ccncc1, C9H7NO:

Harmonic vibrations (cm^-1): 21, 31, 80, 147, 213, 262, 307, 383, 424, 494, 531, 596, 660, 678, 698, 708, 738, 777, 827, 873, 885, 952, 980, 1004, 1009, 1093, 1097, 1122, 1226, 1239, 1245, 1275, 1309, 1371, 1446, 1475, 1531, 1613, 1646, 1741, 2152, 3063, 3131, 3172, 3175, 3192, 3195, 3455
Zero-point energy: 84.7 kcal/mol
Entropy at 298.15 K (vibrations below 60 cm^-1 counted as 60): 411.2 J/(mol K)
Rotational constants (GHz): 2.080, 0.761, 0.650

18
C9H7NO
N 1.85 -1.63 -1.53
C 0.35 -0.34 0.47
H 2.10 0.90 0.69
C -0.17 -1.41 -0.25
H 0.15 0.57 2.41
H -1.17 -1.77 -0.05
C -1.92 1.65 -0.06
C 2.35 -0.60 -0.83
H 3.35 -0.29 -1.08
H -3.47 1.50 -1.71
C -2.74 1.56 -0.94
H 0.22 -2.85 -1.80
C 0.61 -2.01 -1.23
O -0.50 2.77 1.41
C 1.65 0.07 0.17
C -0.45 0.38 1.53
H -1.32 -0.22 1.80
C -0.92 1.72 1.00